**Calculated enthalpies of isomers (isolated molecules, 298.15 K, ±1 kJ/mol)**

**C11H21NO2**

isomer,ΔH relative to the lowest isomer listed (kJ/mol)
COC(=O)[C@@H]1CCC[C@H](C(C)(C)C)N1,0
COC(=O)[C@@H]1CCC[C@@H](C(C)(C)C)N1,2

**C8H9F3O3**

isomer,ΔH relative to the lowest isomer listed (kJ/mol)
CC(=O)OCC(=O)/C=C/CC(F)(F)F,0
CC(=O)OCC(=O)/C=C\CC(F)(F)F,1